Computed enthalpies of isomers (isolated molecules, 298.15 K, ±0.2 kcal/mol)

C9H14N2

isomer	ΔH relative to the lowest isomer listed (kcal/mol)
C#C/C=C/N[C@@H](C=C)N(C)C	3.0
C#C/C=C\N[C@@H](C=C)N(C)C	0.0

C14H20FN2OP

isomer	ΔH relative to the lowest isomer listed (kcal/mol)
CP(C)[C@@H]1CCC[C@H](C(=O)Nc2ccncc2)[C@H]1F	0.4
CP(C)[C@@H]1CCC[C@@H](C(=O)Nc2ccncc2)[C@@H]1F	1.0
CP(C)[C@@H]1CCC[C@H](C(=O)Nc2ccncc2)[C@@H]1F	1.3
CP(C)[C@@H]1CCC[C@@H](C(=O)Nc2ccncc2)[C@H]1F	0.0